# Conformers (calculated, gas phase, atoms numbered as in the SMILES, hydrogens last, from a machine-learned potential, ±0.1 kcal/mol)

## NC[C@@H]1CCC[C@H](C=O)O1

conformer  shape                                                                                            energy above the lowest (kcal/mol)
1          H11-N1-C2-C3 -62°; N1-C2-C3-C4 -176°; C6-C7-C8-O9 47°; C2 on C3 equatorial; C8 on C7 equatorial  0.00
2          H11-N1-C2-C3 -53°; N1-C2-C3-C4 -178°; C6-C7-C8-O9 51°; C2 on C3 equatorial; C8 on C7 equatorial  0.19
3          H11-N1-C2-C3 63°; N1-C2-C3-C4 60°; C6-C7-C8-O9 52°; C2 on C3 equatorial; C8 on C7 equatorial     0.56
4          H11-N1-C2-C3 -65°; N1-C2-C3-C4 62°; C6-C7-C8-O9 50°; C2 on C3 equatorial; C8 on C7 equatorial    0.84
5          H11-N1-C2-C3 79°; N1-C2-C3-C4 -62°; C6-C7-C8-O9 49°; C2 on C3 equatorial; C8 on C7 equatorial    1.23

## N#Cc1[nH]ncc1CC(=O)c1nccnc1CC(=O)O

conformer  shape                                                                                                                                energy above the lowest (kcal/mol)
1          C6-C7-C8-C9 116°; C7-C8-C9-O10 6°; C8-C9-C11-N12 42°; N15-C16-C17-C18 -129°; C16-C17-C18-O19 12°; hydrogen bond O20-H···N1 2.15 Å    0.00
2          C6-C7-C8-C9 109°; C7-C8-C9-O10 110°; C8-C9-C11-N12 -27°; N15-C16-C17-C18 122°; C16-C17-C18-O19 -24°                                  1.36
3          C6-C7-C8-C9 -112°; C7-C8-C9-O10 6°; C8-C9-C11-N12 -20°; N15-C16-C17-C18 123°; C16-C17-C18-O19 166°; hydrogen bond O20-H···N1 2.19 Å  2.37
4          C6-C7-C8-C9 84°; C7-C8-C9-O10 -95°; C8-C9-C11-N12 28°; N15-C16-C17-C18 -117°; C16-C17-C18-O19 3°                                     2.44
5          C6-C7-C8-C9 80°; C7-C8-C9-O10 16°; C8-C9-C11-N12 -37°; N15-C16-C17-C18 121°; C16-C17-C18-O19 8°                                      3.01